# Bond strengths (calculated, isolated molecules, 298.15 K, ±1.9 kJ/mol)

## COCC(N)CCCl

bond	radicals formed	bond dissociation enthalpy (kJ/mol)
C-C	[CH2]OC + N[CH]CCCl	337.5
C-C	COC[CH]N + [CH2]CCl	347.8
C-O	methyl radical ([CH3]) + NC(C[O])CCCl	350.8
C-Cl	[CH2]CC(N)COC + chlorine atom ([Cl])	356.8
C-O	methoxy radical (C[O]) + [CH2]C(N)CCCl	363.8
C-N	COC[CH]CCCl + amino radical ([NH2])	367.7
C-C	[CH2]C(N)COC + [CH2]Cl	373.7
C-H	COC[C](N)CCCl + hydrogen atom ([H])	385.1
C-H	CO[CH]C(N)CCCl + hydrogen atom ([H])	401.1
C-H	[CH2]OCC(N)CCCl + hydrogen atom ([H])	403.0
C-H	COCC(N)C[CH]Cl + hydrogen atom ([H])	407.4
C-H	COCC(N)[CH]CCl + hydrogen atom ([H])	413.2
N-H	COCC([NH])CCCl + hydrogen atom ([H])	423.3

## COCC(N)CCO

bond	radicals formed	bond dissociation enthalpy (kJ/mol)
C-C	[CH2]OC + N[CH]CCO	343.3
C-O	methyl radical ([CH3]) + NC(C[O])CCO	353.1
C-C	COC[CH]N + [CH2]CO	356.9
C-O	methoxy radical (C[O]) + [CH2]C(N)CCO	362.7
C-N	COC[CH]CCO + amino radical ([NH2])	363.3
C-C	[CH2]C(N)COC + [CH2]O	372.1
C-H	COC[C](N)CCO + hydrogen atom ([H])	383.3
C-H	COCC(N)C[CH]O + hydrogen atom ([H])	384.7
C-H	CO[CH]C(N)CCO + hydrogen atom ([H])	397.7
C-O	[CH2]CC(N)COC + hydroxyl radical ([OH])	402.9
C-H	[CH2]OCC(N)CCO + hydrogen atom ([H])	403.5
C-H	COCC(N)[CH]CO + hydrogen atom ([H])	417.0
N-H	COCC([NH])CCO + hydrogen atom ([H])	420.4
O-H	COCC(N)CC[O] + hydrogen atom ([H])	447.5

## COCC(N)CP(C)C

bond	radicals formed	bond dissociation enthalpy (kJ/mol)
C-P	[CH2]C(N)COC + C[P]C	307.7
C-P	COCC(N)C[P]C + methyl radical ([CH3])	311.2
C-C	COC[CH]N + [CH2]P(C)C	327.3
C-C	[CH2]OC + CP(C)C[CH]N	333.4
C-O	methyl radical ([CH3]) + CP(C)CC(N)C[O]	350.6
C-N	COC[CH]CP(C)C + amino radical ([NH2])	361.5
C-O	methoxy radical (C[O]) + [CH2]C(N)CP(C)C	365.3
C-H	COC[C](N)CP(C)C + hydrogen atom ([H])	375.4
C-H	COCC(N)[CH]P(C)C + hydrogen atom ([H])	401.8
C-H	[CH2]OCC(N)CP(C)C + hydrogen atom ([H])	403.0
C-H	CO[CH]C(N)CP(C)C + hydrogen atom ([H])	403.0
C-H	[CH2]P(C)CC(N)COC + hydrogen atom ([H])	410.3
N-H	COCC([NH])CP(C)C + hydrogen atom ([H])	423.9